Bond strengths of O=Cc1cc(O)cc(S)c1, calculated (isolated molecules, 298.15 K, ±2 kJ/mol)

bond	radicals formed	bond dissociation enthalpy (kJ/mol)
S-H	O=Cc1cc(O)cc([S])c1 + [H] (hydrogen atom)	341.1
C-S	O=Cc1c[c]cc(O)c1 + [SH] (sulfanyl radical)	367.2
O-H	[O]c1cc(S)cc(C=O)c1 + [H] (hydrogen atom)	374.1
C-H	O=[C]c1cc(O)cc(S)c1 + [H] (hydrogen atom)	382.7
C-C	[CH]=O (formyl radical) + Oc1c[c]cc(S)c1	414.6
C-O	O=Cc1c[c]cc(S)c1 + [OH] (hydroxyl radical)	469.0
C-H	O=Cc1cc(O)[c]c(S)c1 + [H] (hydrogen atom)	479.4
C-H	O=Cc1[c]c(S)cc(O)c1 + [H] (hydrogen atom)	481.9
C-H	O=Cc1[c]c(O)cc(S)c1 + [H] (hydrogen atom)	482.7